Electron affinities of radicals (calculated, gas phase, 298.15 K, from a machine-learned potential, ±0.5 kcal/mol):

| radical | anion | electron affinity (kcal/mol) |
| --- | --- | --- |
| CC(=O)CC[C](C(=O)O)N(C)C | CC(=O)CC[C-](C(=O)O)N(C)C | 33.9 |
| CC(=O)CC(C[CH]C#N)C(=O)O | CC(=O)CC(C[CH-]C#N)C(=O)O | 43.5 |
| C[C](CC(C)=O)C(=O)O | CC(=O)C[C-](C)C(=O)O | 45.6 |
| [CH2]C(=O)CCC(C(=O)O)N(C)C | [CH2-]C(=O)CCC(C(=O)O)N(C)C | 52.3 |
| CC(=O)C([CH]C#N)C(=O)O | CC(=O)C([CH-]C#N)C(=O)O | 54.9 |
| CC(=O)C[C](CCC#N)C(=O)O | CC(=O)C[C-](CCC#N)C(=O)O | 57.4 |
| CC(=O)CC[C](C(=O)O)c1ccc(C#N)cc1 | CC(=O)CC[C-](C(=O)O)c1ccc(C#N)cc1 | 63.0 |
| CC(=O)[C](CC#N)C(=O)O | CC(=O)[C-](CC#N)C(=O)O | 84.4 |
| CC(=O)CC(C)C([O])=O | CC(=O)CC(C)C(=O)[O-] | 85.0 |
| CC(=O)CC(CBr)C([O])=O | CC(=O)CC(CBr)C(=O)[O-] | 92.7 |
| CC(=O)CC(CCC#N)C([O])=O | CC(=O)CC(CCC#N)C(=O)[O-] | 94.7 |
| CC(=O)CCC(C([O])=O)c1ccc(C#N)cc1 | CC(=O)CCC(C(=O)[O-])c1ccc(C#N)cc1 | 95.8 |
| CC(=O)C(CC#N)C([O])=O | CC(=O)C(CC#N)C(=O)[O-] | 102.1 |